**Calculated reaction enthalpies from bond strengths (gas phase, 298.15 K, bond dissociation enthalpies in kJ/mol, from a machine-learned potential, ±1.8 kJ/mol)**

C=CCC1CO1 + C → CC=CCC1CO1 + [H][H]; broken C-H in C=CCC1CO1 465, C-H in C 438; formed C-C in CC=CCC1CO1 425, H-H in [H][H] 435; ΔH 903 - 860 = 43 kJ/mol